Computed enthalpies of homolysis (gas phase, 298.15 K, ±0.5 kcal/mol)

COC(=O)CC=NCC(C)(C)C:

bond  radicals formed                 enthalpy of homolysis (kcal/mol)
C-H   [CH2]C(C)(C)CN=CCC(=O)OC + [H]  102.5
C-O   C[O] + CC(C)(C)CN=CC[C]=O       100.4
C-H   [CH2]OC(=O)CC=NCC(C)(C)C + [H]  99.6
C-H   COC(=O)C[C]=NCC(C)(C)C + [H]    98.1
C-C   COC(=O)CC=NC[C](C)C + [CH3]     88.2
C-O   [CH3] + CC(C)(C)CN=CCC([O])=O   88.2
C-H   COC(=O)CC=N[CH]C(C)(C)C + [H]   87.5
C-C   [CH2]C(=O)OC + [CH]=NCC(C)(C)C  85.7
C-H   COC(=O)[CH]C=NCC(C)(C)C + [H]   85.7
C-C   CO[C]=O + [CH2]C=NCC(C)(C)C     81.8
C-N   COC(=O)CC=[N] + [CH2]C(C)(C)C   77.5
C-C   [CH2]N=CCC(=O)OC + C[C](C)C     76.5

COC(=O)CC=NCC(C)C:

bond  radicals formed              enthalpy of homolysis (kcal/mol)
C-H   [CH2]C(C)CN=CCC(=O)OC + [H]  101.9
C-O   C[O] + CC(C)CN=CC[C]=O       100.5
C-H   [CH2]OC(=O)CC=NCC(C)C + [H]  99.5
C-H   COC(=O)C[C]=NCC(C)C + [H]    98.5
C-H   COC(=O)CC=NC[C](C)C + [H]    97.4
C-C   C[CH]CN=CCC(=O)OC + [CH3]    89.8
C-O   [CH3] + CC(C)CN=CCC([O])=O   87.9
C-H   COC(=O)CC=N[CH]C(C)C + [H]   86.8
C-H   COC(=O)[CH]C=NCC(C)C + [H]   85.5
C-C   [CH2]C(=O)OC + [CH]=NCC(C)C  85.5
C-C   CO[C]=O + [CH2]C=NCC(C)C     81.6
C-C   [CH2]N=CCC(=O)OC + C[CH]C    77.1
C-N   COC(=O)CC=[N] + [CH2]C(C)C   76.7

COC(=O)CC=NCC=O:

bond  radicals formed            enthalpy of homolysis (kcal/mol)
C-O   C[O] + O=[C]CC=NCC=O       100.8
C-H   [CH2]OC(=O)CC=NCC=O + [H]  100.4
C-H   COC(=O)C[C]=NCC=O + [H]    99.3
C-H   COC(=O)CC=NC[C]=O + [H]    89.8
C-O   [CH3] + [O]C(=O)CC=NCC=O   89.1
C-C   [CH2]C(=O)OC + [CH]=NCC=O  86.6
C-H   COC(=O)[CH]C=NCC=O + [H]   86.2
C-C   CO[C]=O + [CH2]C=NCC=O     81.6
C-H   COC(=O)CC=N[CH]C=O + [H]   80.8
C-C   [CH2]N=CCC(=O)OC + [CH]=O  70.7
C-N   COC(=O)CC=[N] + [CH2]C=O   67.6

COC(=O)CC=NCCO:

bond  radicals formed            enthalpy of homolysis (kcal/mol)
O-H   COC(=O)CC=NCC[O] + [H]     106.4
C-O   C[O] + O=[C]CC=NCCO        100.7
C-H   [CH2]OC(=O)CC=NCCO + [H]   99.7
C-H   COC(=O)C[C]=NCCO + [H]     99.0
C-O   [CH2]CN=CCC(=O)OC + [OH]   96.4
C-H   COC(=O)CC=NC[CH]O + [H]    95.0
C-O   [CH3] + [O]C(=O)CC=NCCO    88.9
C-H   COC(=O)CC=N[CH]CO + [H]    86.7
C-H   COC(=O)[CH]C=NCCO + [H]    86.4
C-C   [CH2]C(=O)OC + [CH]=NCCO   86.3
C-C   CO[C]=O + [CH2]C=NCCO      81.6
C-N   COC(=O)CC=[N] + [CH2]CO    77.9
C-C   [CH2]N=CCC(=O)OC + [CH2]O  77.0